**Geometry (computed, isolated molecules, Å, at the energy minimum)**

19
C7H8FNO2
C -0.85 -0.43 -1.09
C 0.54 0.61 0.67
N 2.12 1.33 2.32
F -2.11 -2.00 0.67
H 2.75 1.22 3.09
H -1.15 -1.02 2.13
H 2.10 2.18 1.78
C -0.47 0.44 -2.18
C -0.42 -0.41 0.20
O 0.70 1.69 0.14
H -1.56 -1.21 -1.34
O 1.37 -0.81 2.44
H 0.24 1.22 -2.01
H -0.23 -2.27 1.30
H -0.73 0.89 -4.23
C -1.01 0.26 -3.40
C -0.93 -1.46 1.16
C 1.38 0.29 1.92
H -1.74 -0.51 -3.58

Structure: C=C/C=C(/CF)C(=O)C(N)=O

19
C8H8FNO
C -2.30 2.58 -0.74
F 2.53 -0.61 -1.04
C 0.41 0.09 -0.26
H 1.51 -2.51 0.03
C 0.55 -2.36 0.53
N 0.97 -1.73 3.03
H -0.04 -3.27 0.46
H 2.23 1.21 -0.23
C 0.79 -2.03 1.93
C -1.75 1.37 -0.55
H -3.37 2.70 -0.82
C -0.22 -1.25 -0.19
H 0.25 2.15 -0.50
O -1.30 -1.51 -0.69
H 2.22 -0.17 0.89
H -1.68 3.46 -0.83
C 1.89 0.18 -0.09
C -0.31 1.22 -0.45
H -2.36 0.49 -0.48

Structure: C=C/C=C(/CF)C(=O)CC#N

19
C8H8FNO
C -0.08 0.18 0.07
C 0.73 -0.32 1.02
C 1.42 -1.90 2.73
O 1.32 2.08 -0.23
C -1.40 -0.42 -0.32
H 2.35 -1.35 2.86
H -1.45 2.02 -1.61
F -2.42 0.50 -0.06
H -1.44 -0.66 -1.38
H 0.02 2.86 -2.16
C -0.39 1.90 -1.86
H -0.41 -2.06 1.72
H -1.61 -1.31 0.25
C 0.51 -1.50 1.83
C -0.27 0.95 -2.96
C 0.37 1.43 -0.62
N -0.17 0.16 -3.80
H 1.26 -2.77 3.35
H 1.66 0.22 1.19

Structure: C=C/C=C(\CF)C(=O)CC#N

18
C7H8ClFO
H -0.56 3.46 1.96
F 1.39 -1.05 2.12
C -0.46 2.82 1.10
H 0.80 0.04 -2.51
C 0.11 -0.70 0.15
H -0.09 1.08 2.23
H -0.61 -1.18 2.12
C 0.19 -0.86 -2.44
H -0.16 1.12 -0.87
H 0.25 -2.50 1.30
C 0.22 -1.43 1.46
C 0.28 -1.52 -1.07
O 0.50 -2.71 -1.02
H -0.56 3.26 0.12
C -0.08 0.63 0.09
C -0.21 1.51 1.24
Cl -1.49 -0.39 -2.81
H 0.50 -1.59 -3.18

Structure: C=C/C=C(\CF)C(=O)CCl

15
C6H6ClFO
Cl -1.66 -0.08 -2.83
H -2.15 -1.06 1.35
C -0.86 -0.30 -0.18
H 2.64 1.41 -1.14
C -1.13 -0.72 1.24
H 1.31 0.26 1.38
H 3.35 1.34 0.57
C 0.30 0.27 -0.55
O -2.98 -1.11 -0.87
F -0.29 -1.76 1.59
H 0.44 0.53 -1.59
C 2.52 1.14 -0.10
C 1.40 0.55 0.34
H -0.94 0.10 1.93
C -1.95 -0.59 -1.14

Structure: C=C/C=C(\CF)C(=O)Cl

15
C6H6F2O
C 0.36 -0.32 0.44
C -0.27 -1.69 -1.47
F 0.41 -2.68 -0.86
O -0.81 -1.90 -2.52
H 1.27 1.57 3.14
H 1.64 -0.20 2.76
H -0.62 0.79 -2.47
C -1.06 0.63 -1.48
C 0.48 0.83 1.33
H 0.86 -1.22 0.79
C -0.28 -0.42 -0.74
H 0.02 1.76 1.05
F -1.08 1.84 -0.82
C 1.17 0.72 2.47
H -2.09 0.30 -1.62

Structure: C=C/C=C(\CF)C(=O)F